**Geometry, computed (gas phase, Å, at the energy minimum)**

20
C8H9NO2
H -1.12 -2.77 0.01
C 0.24 -0.41 -0.92
H 0.45 -1.48 2.31
C 0.03 0.80 1.13
H -0.07 4.00 -1.20
H 0.40 -1.35 -1.44
C -0.09 1.98 -0.97
O 0.52 -3.72 0.90
H -0.26 2.92 0.95
C 0.20 -0.41 0.48
C 0.10 0.76 -1.63
H 0.09 3.15 -2.62
H -1.31 -3.13 1.76
C -0.12 1.99 0.42
C -0.62 -2.84 0.98
H 0.13 0.74 -2.72
H 0.01 0.83 2.22
O 1.41 -2.53 0.78
C 0.32 -1.68 1.25
N -0.30 3.15 -1.69
SMILES: Nc1ccc([C@H]2COO2)cc1